Electron affinities of radicals (calculated, gas phase, 298.15 K, machine-learned potential, ±0.5 kcal/mol):

{"radical": "[O]CCC1NC1CO", "anion": "[O-]CCC1NC1CO", "electron_affinity_kcal_per_mol": 62.8}
{"radical": "OCCC1[N]C1CO", "anion": "OCCC1[N-]C1CO", "electron_affinity_kcal_per_mol": 47.3}
{"radical": "[O]CC1NC1CCO", "anion": "[O-]CC1NC1CCO", "electron_affinity_kcal_per_mol": 63.5}
{"radical": "[O]CCC1NCCCO1", "anion": "[O-]CCC1NCCCO1", "electron_affinity_kcal_per_mol": 49.5}
{"radical": "OCCC1[N]CCCO1", "anion": "OCCC1[N-]CCCO1", "electron_affinity_kcal_per_mol": 43.0}
{"radical": "[O]CCC1NCCN1", "anion": "[O-]CCC1NCCN1", "electron_affinity_kcal_per_mol": 52.1}
{"radical": "OCCC1[N]CCN1", "anion": "OCCC1[N-]CCN1", "electron_affinity_kcal_per_mol": 33.6}
{"radical": "[O]CCN1CCCC1", "anion": "[O-]CCN1CCCC1", "electron_affinity_kcal_per_mol": 42.4}
{"radical": "[O]CCN1CCCN1", "anion": "[O-]CCN1CCCN1", "electron_affinity_kcal_per_mol": 50.5}
{"radical": "OCCN1CCC[N]1", "anion": "OCCN1CCC[N-]1", "electron_affinity_kcal_per_mol": 13.1}
{"radical": "[O]CCN1CCCNC1", "anion": "[O-]CCN1CCCNC1", "electron_affinity_kcal_per_mol": 45.3}
{"radical": "OCCN1CCC[N]C1", "anion": "OCCN1CCC[N-]C1", "electron_affinity_kcal_per_mol": 29.1}
{"radical": "[O]CCN1CCCOC1", "anion": "[O-]CCN1CCCOC1", "electron_affinity_kcal_per_mol": 47.2}
{"radical": "[O]CCNNC1CCC1", "anion": "[O-]CCNNC1CCC1", "electron_affinity_kcal_per_mol": 51.9}
{"radical": "OCC[N]NC1CCC1", "anion": "OCC[N-]NC1CCC1", "electron_affinity_kcal_per_mol": 13.8}
{"radical": "OCCN[N]C1CCC1", "anion": "OCCN[N-]C1CCC1", "electron_affinity_kcal_per_mol": 20.5}